# Bond dissociation enthalpies (computed, isolated molecules, 298.15 K, ±0.6 kcal/mol)

## C[Si](C)(C)Cc1cccc(C#N)c1

bond: radicals formed | bond dissociation enthalpy (kcal/mol)
- C-C: C[Si](C)(C)Cc1c[c]ccc1 + [C]#N | 134.1
- C-H: C[Si](C)(C)Cc1cc[c]c(C#N)c1 + [H] | 114.9
- C-H: C[Si](C)(C)Cc1[c]c(C#N)ccc1 + [H] | 114.3
- C-H: C[Si](C)(C)Cc1c[c]cc(C#N)c1 + [H] | 113.1
- C-H: C[Si](C)(C)Cc1[c]ccc(C#N)c1 + [H] | 112.9
- C-C: [CH2][Si](C)(C)C + N#Cc1c[c]ccc1 | 103.9
- C-H: [CH2][Si](C)(C)Cc1cccc(C#N)c1 + [H] | 101.3
- C-Si: [CH3] + C[Si](C)Cc1cccc(C#N)c1 | 92.8
- C-H: C[Si](C)(C)[CH]c1cccc(C#N)c1 + [H] | 91.2
- C-Si: C[Si](C)C + [CH2]c1cccc(C#N)c1 | 81.4

## C[Si](C)(C)Cc1cccc(S(C)(=O)=O)c1

- C-H: C[Si](C)(C)Cc1cc[c]c(S(C)(=O)=O)c1 + [H] | 114.8
- C-H: C[Si](C)(C)Cc1[c]c(S(C)(=O)=O)ccc1 + [H] | 114.1
- C-H: C[Si](C)(C)Cc1c[c]cc(S(C)(=O)=O)c1 + [H] | 112.9
- C-H: C[Si](C)(C)Cc1[c]ccc(S(C)(=O)=O)c1 + [H] | 112.8
- C-H: [CH2]S(=O)(=O)c1cccc(C[Si](C)(C)C)c1 + [H] | 104.3
- C-C: [CH2][Si](C)(C)C + CS(=O)(=O)c1c[c]ccc1 | 103.9
- C-H: [CH2][Si](C)(C)Cc1cccc(S(C)(=O)=O)c1 + [H] | 101.3
- C-Si: [CH3] + C[Si](C)Cc1cccc(S(C)(=O)=O)c1 | 92.7
- C-H: C[Si](C)(C)[CH]c1cccc(S(C)(=O)=O)c1 + [H] | 89.9
- C-S: C[Si](C)(C)Cc1c[c]ccc1 + C[S](=O)=O | 83.6
- C-Si: C[Si](C)C + [CH2]c1cccc(S(C)(=O)=O)c1 | 81.6
- C-S: C[Si](C)(C)Cc1cccc([S](=O)=O)c1 + [CH3] | 71.6

## Cc1ccc(-c2cccc(CBr)c2)cc1

- C-C: Cc1cc[c]cc1 + BrCc1c[c]ccc1 | 118.7
- C-H: Cc1ccc(-c2cc[c]c(CBr)c2)cc1 + [H] | 113.4
- C-H: Cc1ccc(-c2[c]c(CBr)ccc2)cc1 + [H] | 113.0
- C-H: Cc1ccc(-c2[c]ccc(CBr)c2)cc1 + [H] | 112.8
- C-H: Cc1ccc(-c2c[c]cc(CBr)c2)cc1 + [H] | 112.8
- C-H: Cc1[c]cc(-c2cccc(CBr)c2)cc1 + [H] | 112.5
- C-H: Cc1c[c]c(-c2cccc(CBr)c2)cc1 + [H] | 112.3
- C-C: [CH3] + BrCc1cccc(-c2cc[c]cc2)c1 | 103.6
- C-C: Cc1ccc(-c2c[c]ccc2)cc1 + [CH2]Br | 102.6
- C-H: [CH2]c1ccc(-c2cccc(CBr)c2)cc1 + [H] | 88.9
- C-H: Cc1ccc(-c2cccc([CH]Br)c2)cc1 + [H] | 88.2
- C-Br: [CH2]c1cccc(-c2ccc(C)cc2)c1 + [Br] | 58.7